Computed proton affinity by substituent (gas phase, 298.15 K, ±0.6 kcal/mol)

{"substituent": "nitro", "molecule": "O=[N+]([O-])c1ccc2ccc(C(F)(F)F)cc2n1", "product": "O=[N+]([O-])c1ccc2ccc(C(F)(F)F)cc2[nH+]1", "proton_affinity_kcal_per_mol": 208.4}
{"substituent": "carbamoyl", "molecule": "NC(=O)c1ccc2ccc(C(F)(F)F)cc2n1", "product": "NC(=O)c1ccc2ccc(C(F)(F)F)cc2[nH+]1", "proton_affinity_kcal_per_mol": 218.5}
{"substituent": "vinyl", "molecule": "C=Cc1ccc2ccc(C(F)(F)F)cc2n1", "product": "C=Cc1ccc2ccc(C(F)(F)F)cc2[nH+]1", "proton_affinity_kcal_per_mol": 224.3}
{"substituent": "ethyl", "molecule": "CCc1ccc2ccc(C(F)(F)F)cc2n1", "product": "CCc1ccc2ccc(C(F)(F)F)cc2[nH+]1", "proton_affinity_kcal_per_mol": 225.7}
{"substituent": "tert-butyl", "molecule": "CC(C)(C)c1ccc2ccc(C(F)(F)F)cc2n1", "product": "CC(C)(C)c1ccc2ccc(C(F)(F)F)cc2[nH+]1", "proton_affinity_kcal_per_mol": 228.2}